Distorted molecules: calculated positions (Å) and forces (kcal/mol/Å, ±0.2); atoms in the order of the SMILES, hydrogens last

## ClCC1=NOCC1

Energy above the relaxed shape: 118.2 kcal/mol

atom x y z Fx Fy Fz
Cl1 -2.032 -1.516 1.487 -4.1 -27.8 13.9
C2 -1.711 0.011 0.681 -162.8 -8.0 23.8
C3 -0.515 0.081 0.105 74.5 38.8 -233.5
N4 -0.627 0.176 -1.300 -60.9 1.0 97.5
O5 0.552 0.482 -1.853 6.2 -0.6 -23.2
C6 1.443 -0.042 -1.000 189.2 -13.3 69.5
C7 0.887 0.129 0.462 -132.2 -84.5 -309.5
H8 -2.675 0.264 0.052 55.2 -14.6 16.9
H9 -1.701 0.701 1.434 -10.0 43.7 54.4
H10 2.461 0.645 -0.864 -53.6 -32.7 -29.2
H11 1.980 -1.142 -1.312 -51.5 61.1 19.5
H12 0.915 -0.573 1.041 30.3 -212.5 125.9
H13 1.244 0.700 1.018 119.6 249.3 173.9

Bond to hydrogen, length, relaxed length, force on H away from its neighbour:
C2–H8 1.179 1.085 -57.3
C2–H9 1.021 1.086 69.5
C6–H10 1.236 1.085 -65.6
C6–H11 1.263 1.091 -79.9
C7–H12 0.910 1.087 244.9
C7–H13 0.873 1.092 322.6

## C#CC/C(CC=C)=N/O

Energy above the relaxed shape: 84.8 kcal/mol

atom x y z Fx Fy Fz
C1 -1.280 -0.027 -3.178 84.5 -97.4 175.6
C2 -0.801 -0.570 -2.103 -129.4 175.3 -301.9
C3 -0.340 -1.304 -1.156 131.8 -18.1 163.9
C4 -0.688 -0.721 0.156 -18.0 54.2 145.6
C5 -0.093 0.702 0.575 -136.2 13.2 -90.9
C6 1.156 0.718 1.080 168.1 -18.9 69.4
C7 2.377 1.076 0.564 -24.5 -0.8 54.6
N8 -1.377 -1.336 1.123 28.5 13.2 -55.1
O9 -1.516 -0.621 2.407 105.3 125.7 -130.6
H10 -1.748 0.595 -3.813 -27.9 37.7 -43.9
H11 0.791 -1.387 -1.100 -21.9 1.0 -9.1
H12 -0.714 -2.202 -1.098 -42.8 -120.0 -6.0
H13 0.023 1.259 -0.319 -9.6 10.2 -39.7
H14 -0.860 1.355 1.085 17.5 -29.8 4.0
H15 1.243 0.279 2.025 3.4 -16.3 39.9
H16 2.301 1.616 -0.307 10.4 22.7 -52.8
H17 3.359 1.149 1.140 -40.4 -12.8 -17.5
H18 -1.939 -1.273 2.754 -98.5 -138.9 94.4

Bond to hydrogen, length, relaxed length, force on H away from its neighbour:
C1–H10 1.005 1.062 64.1
C3–H11 1.135 1.093 -22.3
C3–H12 0.974 1.089 126.6
C5–H13 1.060 1.090 37.8
C5–H14 1.129 1.089 -27.3
C6–H15 1.046 1.084 43.2
C7–H16 1.028 1.081 55.9
C7–H17 1.141 1.081 -44.4
O9–H18 0.851 0.960 193.8

## CC(=O)C/C=C\C#N

Energy above the relaxed shape: 111.5 kcal/mol

atom x y z Fx Fy Fz
C1 2.381 -0.831 -0.224 -186.0 -136.0 202.3
C2 1.405 0.002 -0.583 -75.6 141.1 -73.1
O3 1.711 1.058 -1.212 -41.4 -51.2 34.3
C4 -0.061 -0.421 -0.232 -31.2 19.7 -167.0
C5 -1.052 0.728 -0.572 9.0 10.4 -114.1
C6 -2.111 1.158 0.088 46.2 -109.8 116.6
C7 -2.349 0.471 1.474 6.6 -14.7 75.7
N8 -2.387 -0.007 2.598 1.5 49.4 -125.4
H9 2.039 -1.840 -0.296 3.8 -22.3 -5.1
H10 3.252 -0.715 -0.338 273.5 48.2 -59.1
H11 2.322 -0.764 1.139 1.1 -4.5 -81.1
H12 -0.441 -1.460 -1.031 30.9 71.0 60.8
H13 -0.365 -0.542 0.702 -1.2 -41.0 103.9
H14 -1.091 1.189 -1.689 20.3 -24.2 61.4
H15 -2.777 1.858 -0.131 -57.5 63.9 -30.0

Bond to hydrogen, length, relaxed length, force on H away from its neighbour:
C1–H9 1.068 1.090 20.2
C1–H10 0.886 1.085 282.8
C1–H11 1.366 1.091 -81.2
C4–H12 1.365 1.097 -98.3
C4–H13 0.990 1.091 103.4
C5–H14 1.209 1.081 -66.6
C6–H15 0.991 1.079 90.4

## C/N=C(/CC(=O)O)Cc1ccc([N+](=O)[O-])cc1

Energy above the relaxed shape: 50.2 kcal/mol

atom x y z Fx Fy Fz
C1 2.669 -1.656 0.666 15.5 -204.2 -62.2
N2 1.476 -2.207 -0.066 -35.9 36.4 21.5
C3 0.278 -1.766 0.259 69.0 -13.5 -14.3
C4 -0.913 -2.289 -0.540 16.2 20.1 50.3
C5 -0.725 -3.078 -1.834 148.0 16.5 109.8
O6 -1.621 -3.376 -2.431 -179.9 -39.6 -118.8
O7 0.475 -3.598 -2.126 38.3 27.7 46.4
C8 0.043 -0.751 1.403 -47.4 -24.9 -70.3
C9 -0.255 0.588 0.720 3.9 7.3 39.7
C10 -1.213 1.426 1.402 -7.0 -7.8 -43.2
C11 -1.552 2.646 0.810 -0.4 -10.0 40.3
C12 -0.813 3.114 -0.289 -68.0 28.1 62.2
N13 -1.049 4.466 -0.730 -45.0 21.3 10.4
O14 -1.956 5.135 -0.175 32.0 -22.1 -14.3
O15 -0.383 4.837 -1.661 11.6 19.9 -16.6
C16 0.114 2.403 -0.855 113.7 -99.7 -46.8
C17 0.488 1.050 -0.358 -103.2 99.2 34.4
H18 3.543 -1.956 -0.016 -25.0 14.7 25.9
H19 2.776 -2.278 1.568 2.7 12.0 -2.3
H20 2.699 -0.720 0.832 -4.6 154.5 28.0
H21 -1.549 -1.411 -0.710 -4.5 -10.4 -3.6
H22 -1.384 -2.914 0.266 -6.1 3.2 -27.9
H23 1.105 -3.261 -1.368 -16.7 -9.7 -33.0
H24 0.889 -0.699 2.028 14.4 -1.0 22.8
H25 -0.894 -1.150 1.854 18.4 14.6 9.8
H26 -1.809 0.992 2.229 14.0 12.9 -12.1
H27 -2.290 3.269 1.323 6.1 -2.0 -13.1
H28 0.732 2.784 -1.688 -15.7 -2.1 14.0
H29 1.213 0.519 -0.800 55.6 -41.3 -36.9

Bond to hydrogen, length, relaxed length, force on H away from its neighbour:
C1–H18 1.148 1.086 -38.2
C1–H19 1.101 1.091 -8.4
C1–H20 0.951 1.090 156.8
C4–H21 1.097 1.090 -5.2
C4–H22 1.123 1.094 -19.2
O7–H23 1.042 0.989 -37.3
C8–H24 1.053 1.091 25.0
C8–H25 1.114 1.091 -16.7
C10–H26 1.108 1.082 -21.6
C11–H27 1.094 1.078 -11.4
C16–H28 1.105 1.079 -20.1
C17–H29 1.001 1.081 78.4

## C=C[C@@H](C[C@H](C=C)S(C)(=O)=O)c1cccs1

Energy above the relaxed shape: 34.2 kcal/mol

atom x y z Fx Fy Fz
C1 2.351 -0.625 2.964 -0.1 0.5 0.3
C2 2.496 -0.737 1.645 -0.2 -0.2 -0.8
C3 1.409 -0.617 0.608 -0.2 -2.1 -1.9
C4 0.036 -0.337 1.231 0.5 -0.4 -0.3
C5 -1.106 -0.128 0.228 0.3 -0.1 0.3
C6 -2.299 0.483 0.894 0.0 -0.6 0.6
C7 -2.811 1.660 0.537 -0.2 0.6 -0.3
S8 -1.566 -1.709 -0.492 1.0 -0.4 -0.9
C9 -2.879 -1.308 -1.602 -0.3 0.1 -0.7
O10 -0.468 -2.191 -1.285 -0.8 0.2 0.5
O11 -2.097 -2.535 0.556 -0.2 0.0 0.1
C12 1.772 0.423 -0.416 -6.2 -25.2 9.2
C13 1.785 0.290 -1.777 -8.2 -31.9 3.5
C14 2.117 1.499 -2.451 -29.6 -132.4 -99.1
C15 2.289 2.328 -1.541 75.9 299.1 16.2
S16 2.169 2.038 0.045 -8.9 -28.5 44.8
H17 1.395 -0.433 3.430 0.1 -0.1 0.0
H18 3.203 -0.730 3.620 0.1 0.0 0.1
H19 3.484 -0.929 1.239 -0.3 0.0 0.0
H20 1.360 -1.562 0.065 -0.2 -0.5 0.6
H21 -0.233 -1.144 1.916 -0.2 0.2 0.1
H22 0.097 0.582 1.819 -0.3 0.1 0.2
H23 -0.771 0.491 -0.608 0.0 -0.1 0.1
H24 -2.723 -0.076 1.721 0.1 0.2 -0.4
H25 -3.654 2.086 1.061 0.0 0.1 0.1
H26 -2.391 2.230 -0.282 -0.1 -0.1 0.1
H27 -3.122 -2.242 -2.104 0.1 0.2 0.4
H28 -3.732 -0.935 -1.044 0.1 0.0 0.0
H29 -2.524 -0.576 -2.324 -0.1 -0.3 0.4
H30 1.548 -0.644 -2.265 -0.6 -2.1 2.0
H31 2.189 1.595 -3.524 1.2 5.4 4.7
H32 2.623 3.545 -1.818 -22.7 -81.8 20.2

Bond to hydrogen, length, relaxed length, force on H away from its neighbour:
C1–H17 1.081 1.081 -0.1
C1–H18 1.080 1.080 0.1
C2–H19 1.085 1.085 -0.3
C3–H20 1.091 1.091 0.1
C4–H21 1.092 1.092 0.0
C4–H22 1.093 1.093 0.2
C5–H23 1.093 1.093 -0.1
C6–H24 1.085 1.085 -0.4
C7–H25 1.080 1.080 0.1
C7–H26 1.083 1.083 -0.2
C9–H27 1.088 1.088 -0.4
C9–H28 1.085 1.085 -0.1
C9–H29 1.088 1.088 -0.5
C13–H30 1.080 1.080 1.0
C14–H31 1.080 1.080 -4.1
C15–H32 1.292 1.077 -87.2

## CP(C)/C=C\COO

Energy above the relaxed shape: 149.7 kcal/mol

atom x y z Fx Fy Fz
C1 -2.418 -1.018 0.435 18.8 -54.7 72.4
P2 -0.597 -0.607 0.609 -10.4 58.6 11.2
C3 -0.712 1.305 1.343 269.4 -292.3 279.6
C4 -0.316 -0.035 -1.083 48.0 -17.9 -4.5
C5 0.873 0.277 -1.651 35.1 27.6 -5.6
C6 2.318 0.720 -0.856 -77.5 -336.8 -117.2
O7 2.323 0.250 0.404 17.3 -61.3 66.4
O8 2.511 -1.481 0.498 191.7 77.1 -85.2
H9 -2.865 -0.144 -0.050 -15.5 -18.5 5.2
H10 -2.746 -1.288 1.650 10.9 28.5 -82.5
H11 -2.461 -2.080 -0.049 -6.6 52.1 8.2
H12 0.376 1.476 1.598 -34.2 18.4 -26.6
H13 -1.312 1.707 0.892 -246.5 198.5 -203.3
H14 -1.104 0.952 2.417 8.5 29.4 -47.3
H15 -1.058 -0.357 -1.751 -24.4 -7.0 -22.9
H16 1.040 0.216 -2.791 -13.4 9.7 41.9
H17 2.913 -0.017 -1.551 7.9 59.3 29.3
H18 2.316 1.619 -0.733 22.7 244.3 8.6
H19 1.711 -1.504 0.780 -202.0 -15.2 72.4

Bond to hydrogen, length, relaxed length, force on H away from its neighbour:
C1–H9 1.095 1.091 -10.7
C1–H10 1.287 1.089 -86.6
C1–H11 1.168 1.090 -50.5
C3–H12 1.130 1.088 -36.1
C3–H13 0.851 1.090 375.1
C3–H14 1.197 1.088 -53.9
C4–H15 1.049 1.087 34.0
C5–H16 1.154 1.086 -43.9
C6–H17 1.175 1.091 -50.5
C6–H18 0.907 1.093 243.2
O8–H19 0.849 0.977 214.9